Conformers of C=C[C@@H](CC#N)OC/C=C\C(C)C (calculated, isolated molecules, atoms numbered as in the SMILES, hydrogens last, ±0.1 kcal/mol)

| conformer | shape | relative energy (kcal/mol) |
| --- | --- | --- |
| 1 | C1-C2-C3-C4 119°; C2-C3-C4-C5 -175°; C2-C3-O7-C8 78°; C3-O7-C8-C9 178°; O7-C8-C9-C10 -67° | 0.00 |
| 2 | C1-C2-C3-C4 -123°; C2-C3-C4-C5 -170°; C2-C3-O7-C8 141°; C3-O7-C8-C9 -63°; O7-C8-C9-C10 118° | 0.13 |
| 3 | C1-C2-C3-C4 115°; C2-C3-C4-C5 -66°; C2-C3-O7-C8 63°; C3-O7-C8-C9 60°; O7-C8-C9-C10 64° | 0.32 |
| 4 | C1-C2-C3-C4 115°; C2-C3-C4-C5 -65°; C2-C3-O7-C8 71°; C3-O7-C8-C9 -175°; O7-C8-C9-C10 -110° | 0.75 |
| 5 | C1-C2-C3-C4 115°; C2-C3-C4-C5 57°; C2-C3-O7-C8 59°; C3-O7-C8-C9 -96°; O7-C8-C9-C10 134° | 1.44 |